## Geometry (calculated, gas phase, Å, at the energy minimum)

### O=[N+]([O-])[C@H](O)Cc1ccncc1, C7H8N2O3

Rotational constants (GHz): 1.727, 0.700, 0.615

20
O=[N+]([O-])[C@H](O)Cc1ccncc1 C7H8N2O3
H -0.801 -2.086 2.132
H -1.596 0.141 1.543
H -0.893 -1.000 -1.948
C -0.534 0.353 -0.309
H 0.026 1.945 1.033
H 0.327 0.409 -3.580
N 0.848 -0.813 2.014
O 1.927 -0.815 1.448
N 0.820 1.885 -2.238
C -1.221 -0.482 0.732
O 0.579 -0.224 3.048
H 0.894 -2.017 -0.078
C -0.438 -0.072 -1.631
H -2.060 -1.023 0.296
O 0.198 -2.454 0.430
C 0.243 0.721 -2.547
H 1.191 3.231 -0.731
C 0.066 1.564 0.022
C 0.723 2.285 -0.969
C -0.300 -1.548 1.332

### O=[N+]([O-])C[C@H](O)C(F)(F)F, C3H4F3NO3

Rotational constants (GHz): 2.688, 0.775, 0.696

14
O=[N+]([O-])C[C@H](O)C(F)(F)F C3H4F3NO3
O 1.632 0.158 0.406
H -0.237 -1.613 -0.104
C -0.297 0.577 1.667
O 0.861 0.033 -2.290
C 0.273 0.454 0.263
N -0.096 -0.647 -1.935
F -0.200 -0.569 2.342
H 0.114 1.422 -0.219
H 2.022 0.232 -0.471
C -0.482 -0.626 -0.488
H -1.558 -0.483 -0.472
O -0.760 -1.357 -2.662
F 0.324 1.520 2.361
F -1.596 0.900 1.603

### O=[N+]([O-])C[C@H](O)Cc1ccccc1, C9H11NO3

Rotational constants (GHz): 1.455, 0.532, 0.430

24
O=[N+]([O-])C[C@H](O)Cc1ccccc1 C9H11NO3
N 0.907 2.516 0.570
C -1.858 -2.228 -0.756
H 0.191 0.817 -1.947
C -0.674 -1.890 -0.112
H -1.904 0.218 -3.097
O 2.103 2.715 0.765
H -0.751 1.354 1.014
C -0.380 -0.038 -1.611
C 1.033 0.230 1.571
C -1.564 -0.375 -2.259
H -2.427 -3.085 -0.422
C -2.307 -1.469 -1.832
H -0.324 -2.491 0.718
H 0.142 1.997 2.427
H 0.398 -0.453 2.139
C 0.078 -0.790 -0.530
O 0.246 3.070 -0.289
H 2.680 1.146 1.961
C 1.331 -0.411 0.211
H 1.939 0.272 -0.387
H -3.227 -1.732 -2.335
O 2.200 0.401 2.340
H 1.941 -1.292 0.410
C 0.227 1.520 1.453

### O=[N+]([O-])C[C@H](O)Cl, C2H4ClNO3

Rotational constants (GHz): 3.278, 1.717, 1.425

11
O=[N+]([O-])C[C@H](O)Cl C2H4ClNO3
H 1.887 0.757 -0.064
H -0.161 1.022 -1.371
H 0.330 -0.702 -1.409
O -1.393 -1.144 0.591
C -0.014 0.122 -0.786
C 0.972 0.343 0.349
H 0.469 -1.231 1.278
N -1.361 -0.279 -0.281
Cl 0.307 1.646 1.416
O 1.297 -0.786 1.051
O -2.333 0.252 -0.776